## Calculated proton affinities (gas phase, 298.15 K, from a machine-learned potential, ±0.5 kcal/mol)

### CC(=O)Nc1ccc(Cc2ccccc2)[nH]1

| ion formed | atom | proton affinity (kcal/mol) |
| --- | --- | --- |
| CC(=[OH+])Nc1ccc(Cc2ccccc2)[nH]1 | O | 213.9 |

### CC(=O)Nc1ccc(F)[nH]1

| ion formed | atom | proton affinity (kcal/mol) |
| --- | --- | --- |
| CC(=[OH+])Nc1ccc(F)[nH]1 | O | 207.0 |

### CC(=O)Nc1ccc(OC(C)=O)[nH]1

| ion formed | atom | proton affinity (kcal/mol) |
| --- | --- | --- |
| CC(=O)Oc1ccc(NC(C)=[OH+])[nH]1 | O | 214.0 |
| CC(=O)Nc1ccc(OC(C)=[OH+])[nH]1 | O | 203.5 |

### CC(=O)Nc1ccc(S)[nH]1

| ion formed | atom | proton affinity (kcal/mol) |
| --- | --- | --- |
| CC(=[OH+])Nc1ccc(S)[nH]1 | O | 207.3 |
| CC(=O)Nc1ccc([SH2+])[nH]1 | S | 192.7 |